Enthalpies of homolysis (computed, gas phase, 298.15 K, some bonds left out, ±2 kJ/mol):

CNC1CNCOC1N:

{"bond": "C-N", "radicals_formed": "[CH3] + [NH]C1CNCOC1N", "enthalpy_of_homolysis_kj_per_mol": 335.3}
{"bond": "C-N", "radicals_formed": "C[NH] + NC1[CH]CNCO1", "enthalpy_of_homolysis_kj_per_mol": 346.2}
{"bond": "C-N", "radicals_formed": "CNC1[CH]OCNC1 + [NH2]", "enthalpy_of_homolysis_kj_per_mol": 371.0}
{"bond": "C-H", "radicals_formed": "[CH2]NC1CNCOC1N + [H]", "enthalpy_of_homolysis_kj_per_mol": 383.7}
{"bond": "C-H", "radicals_formed": "CNC1CNCO[C]1N + [H]", "enthalpy_of_homolysis_kj_per_mol": 387.1}
{"bond": "C-H", "radicals_formed": "CN[C]1CNCOC1N + [H]", "enthalpy_of_homolysis_kj_per_mol": 388.1}
{"bond": "C-H", "radicals_formed": "CNC1[CH]NCOC1N + [H]", "enthalpy_of_homolysis_kj_per_mol": 392.1}
{"bond": "N-H", "radicals_formed": "C[N]C1CNCOC1N + [H]", "enthalpy_of_homolysis_kj_per_mol": 395.1}
{"bond": "C-H", "radicals_formed": "CNC1CN[CH]OC1N + [H]", "enthalpy_of_homolysis_kj_per_mol": 396.0}
{"bond": "N-H", "radicals_formed": "CNC1C[N]COC1N + [H]", "enthalpy_of_homolysis_kj_per_mol": 401.6}
{"bond": "N-H", "radicals_formed": "CNC1CNCOC1[NH] + [H]", "enthalpy_of_homolysis_kj_per_mol": 416.9}

CNC1CNCS1:

{"bond": "C-N", "radicals_formed": "C[NH] + [CH]1CNCS1", "enthalpy_of_homolysis_kj_per_mol": 324.3}
{"bond": "C-N", "radicals_formed": "[CH3] + [NH]C1CNCS1", "enthalpy_of_homolysis_kj_per_mol": 335.4}
{"bond": "C-H", "radicals_formed": "CNC1CN[CH]S1 + [H]", "enthalpy_of_homolysis_kj_per_mol": 381.6}
{"bond": "C-H", "radicals_formed": "CN[C]1CNCS1 + [H]", "enthalpy_of_homolysis_kj_per_mol": 383.6}
{"bond": "N-H", "radicals_formed": "C[N]C1CNCS1 + [H]", "enthalpy_of_homolysis_kj_per_mol": 389.3}
{"bond": "C-H", "radicals_formed": "[CH2]NC1CNCS1 + [H]", "enthalpy_of_homolysis_kj_per_mol": 391.9}
{"bond": "N-H", "radicals_formed": "CNC1C[N]CS1 + [H]", "enthalpy_of_homolysis_kj_per_mol": 393.1}
{"bond": "C-H", "radicals_formed": "CNC1[CH]NCS1 + [H]", "enthalpy_of_homolysis_kj_per_mol": 396.2}

CNC1CSCCC1O:

{"bond": "C-N", "radicals_formed": "[CH3] + [NH]C1CSCCC1O", "enthalpy_of_homolysis_kj_per_mol": 345.2}
{"bond": "C-N", "radicals_formed": "C[NH] + OC1[CH]CSCC1", "enthalpy_of_homolysis_kj_per_mol": 355.2}
{"bond": "C-H", "radicals_formed": "CNC1CSCC[C]1O + [H]", "enthalpy_of_homolysis_kj_per_mol": 387.7}
{"bond": "C-H", "radicals_formed": "[CH2]NC1CSCCC1O + [H]", "enthalpy_of_homolysis_kj_per_mol": 388.5}
{"bond": "C-H", "radicals_formed": "CNC1[CH]SCCC1O + [H]", "enthalpy_of_homolysis_kj_per_mol": 389.7}
{"bond": "C-H", "radicals_formed": "CN[C]1CSCCC1O + [H]", "enthalpy_of_homolysis_kj_per_mol": 395.0}
{"bond": "N-H", "radicals_formed": "C[N]C1CSCCC1O + [H]", "enthalpy_of_homolysis_kj_per_mol": 396.9}
{"bond": "C-H", "radicals_formed": "CNC1CS[CH]CC1O + [H]", "enthalpy_of_homolysis_kj_per_mol": 397.2}
{"bond": "C-H", "radicals_formed": "CNC1CSC[CH]C1O + [H]", "enthalpy_of_homolysis_kj_per_mol": 412.5}
{"bond": "C-O", "radicals_formed": "CNC1[CH]CCSC1 + [OH]", "enthalpy_of_homolysis_kj_per_mol": 413.5}
{"bond": "O-H", "radicals_formed": "CNC1CSCCC1[O] + [H]", "enthalpy_of_homolysis_kj_per_mol": 448.2}

CNC1CSCN1CN:

{"bond": "C-N", "radicals_formed": "CNC1CSC[N]1 + [CH2]N", "enthalpy_of_homolysis_kj_per_mol": 315.9}
{"bond": "C-N", "radicals_formed": "C[NH] + NCN1[CH]CSC1", "enthalpy_of_homolysis_kj_per_mol": 339.7}
{"bond": "C-N", "radicals_formed": "[CH2]N1CSCC1NC + [NH2]", "enthalpy_of_homolysis_kj_per_mol": 341.1}
{"bond": "C-N", "radicals_formed": "[CH3] + [NH]C1CSCN1CN", "enthalpy_of_homolysis_kj_per_mol": 352.3}
{"bond": "C-H", "radicals_formed": "CNC1CS[CH]N1CN + [H]", "enthalpy_of_homolysis_kj_per_mol": 374.0}
{"bond": "C-H", "radicals_formed": "CNC1[CH]SCN1CN + [H]", "enthalpy_of_homolysis_kj_per_mol": 383.1}
{"bond": "C-H", "radicals_formed": "CNC1CSCN1[CH]N + [H]", "enthalpy_of_homolysis_kj_per_mol": 385.3}
{"bond": "C-H", "radicals_formed": "CN[C]1CSCN1CN + [H]", "enthalpy_of_homolysis_kj_per_mol": 387.9}
{"bond": "C-H", "radicals_formed": "[CH2]NC1CSCN1CN + [H]", "enthalpy_of_homolysis_kj_per_mol": 391.9}
{"bond": "N-H", "radicals_formed": "C[N]C1CSCN1CN + [H]", "enthalpy_of_homolysis_kj_per_mol": 406.9}
{"bond": "N-H", "radicals_formed": "CNC1CSCN1C[NH] + [H]", "enthalpy_of_homolysis_kj_per_mol": 425.3}

CNC1NCC(C#N)S1:

{"bond": "C-N", "radicals_formed": "C[NH] + N#CC1CN[CH]S1", "enthalpy_of_homolysis_kj_per_mol": 336.1}
{"bond": "C-N", "radicals_formed": "[CH3] + N#CC1CNC([NH])S1", "enthalpy_of_homolysis_kj_per_mol": 347.8}
{"bond": "C-H", "radicals_formed": "CNC1NC[C](C#N)S1 + [H]", "enthalpy_of_homolysis_kj_per_mol": 352.5}
{"bond": "C-H", "radicals_formed": "CN[C]1NCC(C#N)S1 + [H]", "enthalpy_of_homolysis_kj_per_mol": 380.9}
{"bond": "C-H", "radicals_formed": "[CH2]NC1NCC(C#N)S1 + [H]", "enthalpy_of_homolysis_kj_per_mol": 392.5}
{"bond": "N-H", "radicals_formed": "C[N]C1NCC(C#N)S1 + [H]", "enthalpy_of_homolysis_kj_per_mol": 396.6}
{"bond": "C-H", "radicals_formed": "CNC1N[CH]C(C#N)S1 + [H]", "enthalpy_of_homolysis_kj_per_mol": 397.3}
{"bond": "N-H", "radicals_formed": "CNC1[N]CC(C#N)S1 + [H]", "enthalpy_of_homolysis_kj_per_mol": 409.7}
{"bond": "C-C", "radicals_formed": "CNC1NC[CH]S1 + [C]#N", "enthalpy_of_homolysis_kj_per_mol": 464.4}

CNC1SC1C(C)=O:

{"bond": "C-C", "radicals_formed": "CNC1[CH]S1 + C[C]=O", "enthalpy_of_homolysis_kj_per_mol": 343.7}
{"bond": "C-C", "radicals_formed": "CNC1SC1[C]=O + [CH3]", "enthalpy_of_homolysis_kj_per_mol": 361.3}
{"bond": "C-N", "radicals_formed": "C[NH] + CC(=O)C1[CH]S1", "enthalpy_of_homolysis_kj_per_mol": 370.6}
{"bond": "C-H", "radicals_formed": "[CH2]NC1SC1C(C)=O + [H]", "enthalpy_of_homolysis_kj_per_mol": 398.6}
{"bond": "C-H", "radicals_formed": "[CH2]C(=O)C1SC1NC + [H]", "enthalpy_of_homolysis_kj_per_mol": 405.6}
{"bond": "C-H", "radicals_formed": "CN[C]1SC1C(C)=O + [H]", "enthalpy_of_homolysis_kj_per_mol": 408.9}

CNCC1CCOC1:

{"bond": "C-C", "radicals_formed": "[CH2]NC + [CH]1CCOC1", "enthalpy_of_homolysis_kj_per_mol": 335.6}
{"bond": "C-N", "radicals_formed": "[CH3] + [NH]CC1CCOC1", "enthalpy_of_homolysis_kj_per_mol": 339.8}
{"bond": "C-N", "radicals_formed": "C[NH] + [CH2]C1CCOC1", "enthalpy_of_homolysis_kj_per_mol": 346.5}
{"bond": "C-H", "radicals_formed": "CN[CH]C1CCOC1 + [H]", "enthalpy_of_homolysis_kj_per_mol": 384.9}
{"bond": "C-H", "radicals_formed": "[CH2]NCC1CCOC1 + [H]", "enthalpy_of_homolysis_kj_per_mol": 385.1}
{"bond": "C-H", "radicals_formed": "CNCC1C[CH]OC1 + [H]", "enthalpy_of_homolysis_kj_per_mol": 391.9}
{"bond": "N-H", "radicals_formed": "C[N]CC1CCOC1 + [H]", "enthalpy_of_homolysis_kj_per_mol": 392.3}
{"bond": "C-H", "radicals_formed": "CNCC1[CH]OCC1 + [H]", "enthalpy_of_homolysis_kj_per_mol": 392.5}
{"bond": "C-H", "radicals_formed": "CNC[C]1CCOC1 + [H]", "enthalpy_of_homolysis_kj_per_mol": 406.3}
{"bond": "C-H", "radicals_formed": "CNCC1[CH]COC1 + [H]", "enthalpy_of_homolysis_kj_per_mol": 411.7}

CNCC1CN1C(=O)O:

{"bond": "C-N", "radicals_formed": "C[NH] + [CH2]C1CN1C(=O)O", "enthalpy_of_homolysis_kj_per_mol": 343.2}
{"bond": "C-N", "radicals_formed": "[CH3] + [NH]CC1CN1C(=O)O", "enthalpy_of_homolysis_kj_per_mol": 346.2}
{"bond": "C-H", "radicals_formed": "CN[CH]C1CN1C(=O)O + [H]", "enthalpy_of_homolysis_kj_per_mol": 372.3}
{"bond": "C-N", "radicals_formed": "CNCC1C[N]1 + O=[C]O", "enthalpy_of_homolysis_kj_per_mol": 374.4}
{"bond": "C-C", "radicals_formed": "[CH2]NC + O=C(O)N1[CH]C1", "enthalpy_of_homolysis_kj_per_mol": 380.2}
{"bond": "C-H", "radicals_formed": "[CH2]NCC1CN1C(=O)O + [H]", "enthalpy_of_homolysis_kj_per_mol": 388.1}
{"bond": "N-H", "radicals_formed": "C[N]CC1CN1C(=O)O + [H]", "enthalpy_of_homolysis_kj_per_mol": 400.2}
{"bond": "C-H", "radicals_formed": "CNC[C]1CN1C(=O)O + [H]", "enthalpy_of_homolysis_kj_per_mol": 443.0}
{"bond": "C-H", "radicals_formed": "CNCC1[CH]N1C(=O)O + [H]", "enthalpy_of_homolysis_kj_per_mol": 453.7}
{"bond": "O-H", "radicals_formed": "CNCC1CN1C([O])=O + [H]", "enthalpy_of_homolysis_kj_per_mol": 454.5}
{"bond": "C-O", "radicals_formed": "CNCC1CN1[C]=O + [OH]", "enthalpy_of_homolysis_kj_per_mol": 458.1}